Computed deprotonation enthalpies (isolated molecules, 298.15 K, machine-learned potential, ±0.6 kcal/mol)

C=Cc1cccc2cc(C(C)C)[nH]c12:

ion formed: atom; deprotonation enthalpy (kcal/mol)
C=Cc1cccc2cc(C(C)C)[n-]c12: N; 344.5

C=Cc1cccc2cc(C)[nH]c12:

C=Cc1cccc2cc(C)[n-]c12: N; 346.2

C=Cc1cccc2cc(C3CC3)[nH]c12:

C=Cc1cccc2cc(C3CC3)[n-]c12: N; 343.2

C=Cc1cccc2cc(C=O)[nH]c12:

C=Cc1cccc2cc(C=O)[n-]c12: N; 337.6